Calculated bond strengths (isolated molecules, 298.15 K, machine-learned potential, ±0.4 kcal/mol):

NC1CC(O)CO1

bond  radicals formed       bond dissociation enthalpy (kcal/mol)
C-N   [NH2] + OC1C[CH]OC1   88.3
C-H   NC1CC(O)[CH]O1 + [H]  93.4
C-H   N[C]1CC(O)CO1 + [H]   94.1
C-O   NC1C[CH]CO1 + [OH]    95.1
C-H   NC1C[C](O)CO1 + [H]   97.0
C-H   NC1[CH]C(O)CO1 + [H]  101.5
N-H   [NH]C1CC(O)CO1 + [H]  103.3
O-H   NC1CC([O])CO1 + [H]   105.8

NC1CC(S)CO1

bond  radicals formed       bond dissociation enthalpy (kcal/mol)
C-S   NC1C[CH]CO1 + [SH]    72.6
S-H   NC1CC([S])CO1 + [H]   87.6
C-N   [NH2] + SC1C[CH]OC1   87.6
C-H   NC1CC(S)[CH]O1 + [H]  91.8
C-H   NC1C[C](S)CO1 + [H]   92.5
C-H   N[C]1CC(S)CO1 + [H]   93.8
C-H   NC1[CH]C(S)CO1 + [H]  97.8
N-H   [NH]C1CC(S)CO1 + [H]  102.6

NC1CC([N+](=O)[O-])CO1

bond  radicals formed                  bond dissociation enthalpy (kcal/mol)
C-N   NC1C[CH]CO1 + O=[N+][O-]         60.1
C-N   [NH2] + O=[N+]([O-])C1C[CH]OC1   89.1
C-H   NC1CC([N+](=O)[O-])[CH]O1 + [H]  91.0
C-H   NC1C[C]([N+](=O)[O-])CO1 + [H]   94.5
C-H   N[C]1CC([N+](=O)[O-])CO1 + [H]   95.1
C-H   NC1[CH]C([N+](=O)[O-])CO1 + [H]  99.2
N-H   [NH]C1CC([N+](=O)[O-])CO1 + [H]  103.3

NC1CCOC1

bond  radicals formed     bond dissociation enthalpy (kcal/mol)
C-N   [NH2] + [CH]1CCOC1  84.7
C-H   N[C]1CCOC1 + [H]    92.1
C-H   NC1C[CH]OC1 + [H]   93.2
C-H   NC1[CH]OCC1 + [H]   93.5
C-H   NC1[CH]COC1 + [H]   98.1
N-H   [NH]C1CCOC1 + [H]   99.8